Distorted molecules: calculated positions (Å) and forces (eV/Å, ±0.009); atoms in the order of the SMILES, hydrogens last

# NCNC(=S)NCCO

Energy above the relaxed shape: 0.255 eV

atom,x (Å),y (Å),z (Å),Fx (eV/Å),Fy (eV/Å),Fz (eV/Å)
N1,1.745,-0.681,-1.987,-1.393,-2.411,-1.999
C2,1.806,-1.529,-0.815,-2.045,0.863,1.073
N3,1.877,-0.644,0.364,1.085,-1.491,-0.477
C4,0.835,0.093,0.812,0.276,0.280,1.105
S5,0.779,0.589,2.421,-0.015,-0.162,-0.281
N6,-0.059,0.410,-0.108,-1.066,0.535,-0.417
C7,-1.204,1.269,0.204,0.138,0.236,-1.119
C8,-2.372,0.474,0.759,-0.138,0.155,-0.230
O9,-3.452,1.340,1.098,0.577,0.196,0.822
H10,2.622,-0.282,-2.129,1.733,1.109,-0.144
H11,1.622,-1.307,-2.843,-0.019,1.128,1.479
H12,2.614,-2.213,-0.723,0.893,-0.440,-0.183
H13,0.859,-2.124,-0.781,0.600,0.380,-0.064
H14,2.458,-1.023,1.097,-0.185,0.353,0.085
H15,0.203,0.228,-1.077,-0.132,0.128,0.278
H16,-0.895,2.066,0.889,-0.024,-0.323,0.057
H17,-1.503,1.755,-0.737,0.047,-0.174,0.281
H18,-2.770,-0.223,0.011,0.207,0.187,0.165
H19,-1.992,-0.088,1.606,-0.203,-0.170,0.271
H20,-3.173,1.824,1.901,-0.336,-0.377,-0.703

Bond to hydrogen, length, relaxed length, force on H away from its neighbour:
N1–H10 0.974 1.012 2.036
N1–H11 1.068 1.012 -1.845
C2–H12 1.063 1.091 0.946
C2–H13 1.119 1.093 -0.712
N3–H14 1.009 1.005 -0.177
N6–H15 1.020 1.013 -0.321
C7–H16 1.095 1.091 -0.206
C7–H17 1.100 1.089 -0.330
C8–H18 1.097 1.089 -0.306
C8–H19 1.085 1.092 0.228
O9–H20 0.978 0.959 -0.859

# C=CN[C@@H](C=C)P(C)C

Energy above the relaxed shape: 0.533 eV

atom,x (Å),y (Å),z (Å),Fx (eV/Å),Fy (eV/Å),Fz (eV/Å)
C1,-2.937,0.192,0.247,-3.033,-1.892,0.198
C2,-2.180,1.235,0.127,1.915,2.945,-0.079
N3,-0.788,1.259,0.047,0.616,-0.823,-0.155
C4,-0.029,-0.010,-0.132,-1.110,0.985,0.766
C5,-0.141,-0.618,-1.490,1.686,-2.930,3.082
C6,-0.702,-0.092,-2.503,-1.341,1.096,-4.640
P7,1.714,0.386,0.314,0.774,0.230,-0.213
C8,1.572,0.476,2.143,0.224,-1.821,0.141
C9,2.522,-1.282,0.103,-3.078,0.472,1.716
H10,-4.029,0.359,0.357,0.930,-0.174,-0.014
H11,-2.633,-0.844,0.192,0.223,0.183,-0.013
H12,-2.590,2.268,0.183,0.163,-0.930,-0.124
H13,-0.362,2.061,-0.392,-0.197,-0.102,0.021
H14,-0.449,-0.681,0.639,0.248,-0.065,-0.331
H15,0.242,-1.670,-1.553,-0.223,1.087,-0.029
H16,-0.698,-0.598,-3.495,-0.077,0.213,0.959
H17,-1.143,0.888,-2.553,-0.058,0.239,0.416
H18,2.574,0.617,2.590,-0.587,0.156,-0.202
H19,0.883,1.260,2.399,-0.103,0.395,0.224
H20,1.166,-0.509,2.524,0.342,0.998,-0.226
H21,3.439,-1.266,0.582,1.885,0.040,0.880
H22,2.629,-1.484,-0.908,0.190,-0.545,-1.804
H23,1.859,-2.018,0.623,0.612,0.248,-0.575

Bond to hydrogen, length, relaxed length, force on H away from its neighbour:
C1–H10 1.110 1.078 -0.942
C1–H11 1.081 1.079 -0.112
C2–H12 1.113 1.082 -0.930
N3–H13 1.009 1.005 -0.173
C4–H14 1.105 1.096 -0.286
C5–H15 1.121 1.084 -1.094
C6–H16 1.114 1.081 -0.951
C6–H17 1.076 1.081 0.222
C8–H18 1.106 1.090 -0.593
C8–H19 1.075 1.088 0.408
C8–H20 1.131 1.091 -1.068
C9–H21 1.035 1.089 2.079
C9–H22 1.037 1.088 1.885
C9–H23 1.119 1.091 -0.793

# C#CCC(=O)/N=C/C#N

Energy above the relaxed shape: 3.115 eV

atom,x (Å),y (Å),z (Å),Fx (eV/Å),Fy (eV/Å),Fz (eV/Å)
C1,0.896,-1.430,-1.922,1.153,0.556,-2.444
C2,0.714,-1.399,-0.729,0.749,-1.048,-3.941
C3,0.389,-1.592,0.581,-4.012,0.278,3.363
C4,-0.512,-0.409,1.032,-2.521,-1.455,4.093
O5,-1.532,-0.615,1.773,3.759,1.380,-3.239
N6,0.076,0.922,0.870,7.454,-12.241,10.237
C7,-0.489,1.591,0.195,-11.722,11.592,-12.315
C8,-0.154,2.997,-0.109,-3.269,-11.923,4.513
N9,0.188,3.940,-0.485,3.865,11.599,-4.414
H10,1.256,-1.349,-3.006,-0.962,-0.190,2.413
H11,-0.081,-2.535,1.017,0.323,1.026,-1.448
H12,1.176,-1.433,1.206,2.752,0.368,1.639
H13,-1.542,1.370,-0.427,2.431,0.057,1.541

Bond to hydrogen, length, relaxed length, force on H away from its neighbour:
C1–H10 1.145 1.062 -2.600
C3–H11 1.140 1.087 -1.535
C3–H12 1.017 1.090 3.193
C7–H13 1.243 1.089 -2.841

# C=C/C=C\C(=O)B(O)O

Energy above the relaxed shape: 8.212 eV

atom,x (Å),y (Å),z (Å),Fx (eV/Å),Fy (eV/Å),Fz (eV/Å)
C1,0.099,-0.667,-3.236,4.540,-3.603,-2.105
C2,0.242,-0.557,-1.907,1.800,-1.826,-4.476
C3,-0.559,0.313,-1.269,-2.359,2.700,-6.921
C4,-0.693,0.623,-0.094,-1.035,-0.061,12.288
C5,0.225,-0.081,1.120,-11.590,10.093,-1.741
O6,1.057,-0.730,0.860,11.788,-9.742,-3.971
B7,0.114,0.351,2.560,-4.159,2.175,1.034
O8,0.910,-0.390,3.284,-28.628,17.916,16.498
O9,-0.980,1.295,2.917,3.186,-3.146,-3.835
H10,-0.450,-0.083,-3.858,-2.135,1.591,-1.274
H11,0.914,-1.403,-4.041,-2.504,2.093,3.032
H12,1.058,-1.085,-1.596,1.514,-1.366,1.895
H13,-1.105,0.972,-2.008,-0.145,-1.024,0.644
H14,-1.574,1.036,0.446,0.790,0.800,-1.257
H15,1.471,-0.720,3.027,29.015,-17.475,-13.889
H16,-0.896,1.421,3.804,-0.078,0.878,4.078

Bond to hydrogen, length, relaxed length, force on H away from its neighbour:
C1–H10 1.015 1.081 2.852
C1–H11 1.362 1.080 -4.423
C2–H12 1.020 1.080 2.495
C3–H13 1.131 1.086 -0.948
C4–H14 1.113 1.083 -0.939
O8–H15 0.700 0.965 36.603
O9–H16 0.900 0.959 4.135

# C=C(C)/C=C/[C@@H]1C[C@H]1C=O

Energy above the relaxed shape: 5.689 eV

atom,x (Å),y (Å),z (Å),Fx (eV/Å),Fy (eV/Å),Fz (eV/Å)
C1,0.606,1.542,3.125,2.105,-6.176,-2.951
C2,-0.241,1.196,2.132,-1.456,1.923,-3.341
C3,-1.446,2.333,1.690,0.921,-7.047,-0.650
C4,-0.042,0.119,1.057,3.826,0.441,5.836
C5,-0.645,-0.018,-0.068,-0.233,-4.191,-2.181
C6,-0.102,-1.380,-0.934,-11.562,8.048,-0.196
C7,1.104,-1.875,-1.166,7.653,0.053,5.071
C8,0.758,-0.811,-2.032,-1.358,-1.066,-7.291
C9,0.381,-1.430,-3.490,0.483,-4.699,2.239
O10,0.011,-2.680,-3.567,1.061,5.594,-0.237
H11,0.224,2.050,3.856,-1.577,3.781,3.901
H12,1.410,0.768,3.455,-1.180,1.539,-0.841
H13,-1.555,2.874,2.527,-0.633,2.617,2.297
H14,-1.230,2.700,0.738,0.848,1.412,-0.989
H15,-2.338,1.673,1.469,0.544,0.841,0.727
H16,0.812,-0.654,1.390,-1.724,1.771,-0.978
H17,-1.620,0.440,-0.261,0.670,-0.091,-0.699
H18,-1.077,-1.699,-1.517,2.209,-0.471,1.621
H19,0.982,-2.866,-1.275,0.932,-3.391,-1.633
H20,1.862,-1.549,-0.341,-1.012,-0.938,-1.483
H21,1.212,0.121,-2.323,0.286,0.375,1.583
H22,0.783,-0.865,-4.363,-0.804,-0.326,0.192

Bond to hydrogen, length, relaxed length, force on H away from its neighbour:
C1–H11 0.969 1.081 5.549
C1–H12 1.164 1.082 -2.077
C3–H13 1.003 1.087 3.399
C3–H14 1.043 1.091 1.575
C3–H15 1.131 1.091 -1.061
C4–H16 1.199 1.084 -2.641
C5–H17 1.094 1.084 -0.512
C6–H18 1.180 1.083 -2.499
C7–H19 1.004 1.080 3.410
C7–H20 1.167 1.078 -1.968
C8–H21 1.077 1.079 0.017
C9–H22 1.115 1.103 -0.605

# O=C(COC(F)(F)F)O/N=C\CCl

Energy above the relaxed shape: 1.373 eV

atom,x (Å),y (Å),z (Å),Fx (eV/Å),Fy (eV/Å),Fz (eV/Å)
O1,-2.129,-0.649,0.225,-17.945,-6.093,-1.440
C2,-1.146,-0.300,0.288,20.869,6.654,2.129
C3,0.038,-0.748,1.278,-1.246,-0.025,-0.466
O4,-0.527,-1.747,2.111,0.059,-0.317,0.219
C5,-0.282,-3.010,1.727,0.112,0.130,0.212
F6,-0.609,-3.235,0.454,-0.059,-0.009,-0.103
F7,-0.977,-3.818,2.499,-0.041,-0.061,-0.003
F8,1.015,-3.324,1.846,-0.008,-0.017,-0.022
O9,-0.613,0.744,-0.556,-0.945,0.130,-0.548
N10,0.734,1.135,-0.351,-0.439,-0.477,0.300
C11,1.034,2.057,-1.177,-0.022,-0.005,-0.014
C12,0.104,2.627,-2.199,-0.027,-0.016,0.023
Cl13,0.888,3.955,-3.080,0.011,0.019,-0.017
H14,0.917,-1.107,0.750,-0.155,0.029,-0.156
H15,0.351,0.068,1.922,-0.176,0.057,-0.110
H16,2.048,2.425,-1.102,0.004,0.006,-0.002
H17,-0.795,3.013,-1.727,0.012,-0.006,-0.008
H18,-0.187,1.867,-2.918,-0.003,0.003,0.005

Bond to hydrogen, length, relaxed length, force on H away from its neighbour:
C3–H14 1.086 1.086 -0.059
C3–H15 1.086 1.086 -0.073
C11–H16 1.081 1.081 0.006
C12–H17 1.086 1.086 -0.016
C12–H18 1.086 1.086 -0.005